Geometry, calculated (isolated molecules, Å, at the energy minimum):

**C=CC/C=C/C=N/CC#N, C8H10N2**

20
C=CC/C=C/C=N/CC#N C8H10N2
H 0.007 -0.026 3.906
N -2.543 -1.688 4.670
H 0.966 2.278 -3.981
H -1.352 0.663 -2.793
C 0.723 0.148 -2.250
C 0.307 -0.703 0.077
C 0.590 0.297 -0.766
C -0.053 1.970 -3.785
H 0.714 1.300 -0.369
H 0.317 0.546 1.863
C 0.176 -0.481 1.507
N -0.088 -1.440 2.306
H 0.167 -1.718 -0.273
C -1.500 -1.434 4.242
C -0.322 0.948 -2.975
H -0.843 2.519 -4.277
H 1.712 0.487 -2.566
H 0.563 -1.670 4.264
H 0.635 -0.908 -2.513
C -0.176 -1.089 3.712

Rotational constants (GHz): 4.610, 0.362, 0.348

**C=CC/C=C\C=N\CC#N, C8H10N2**

20
C=CC/C=C\C=N\CC#N C8H10N2
N -0.410 0.416 -5.322
H -2.294 1.102 -2.913
N -1.073 -0.342 -2.054
C -0.779 0.595 -4.242
H 1.617 0.596 0.695
C 0.663 -1.315 0.962
C 0.902 0.489 2.696
C 1.475 -0.163 1.465
C -0.324 -0.217 -1.028
H -1.014 -0.396 2.696
H 0.708 -2.213 1.566
H 0.162 0.734 -0.795
H -0.663 0.798 4.062
H -0.689 1.716 -2.482
C -0.114 -1.341 -0.130
C -1.234 0.849 -2.870
C -0.323 0.284 3.176
H -0.647 -2.245 -0.394
H 1.560 1.183 3.205
H 2.478 -0.527 1.705

Rotational constants (GHz): 3.683, 0.450, 0.442

**C=CC/C=C/C=N/CCl, C7H10ClN**

19
C=CC/C=C/C=N/CCl C7H10ClN
H -1.148 0.814 2.102
C 0.225 -0.668 2.806
C -0.230 0.228 -1.815
H 0.836 0.057 -2.003
C 1.128 -0.725 3.783
Cl -1.153 -1.461 -4.770
C -0.630 0.418 -0.432
N -1.082 0.261 -2.765
H -0.907 0.860 -4.740
H -0.322 -1.562 2.528
C 0.259 0.397 0.569
H 1.323 -1.644 4.316
C -0.548 0.074 -4.084
H 1.691 0.151 4.077
H 0.480 1.407 2.431
C -0.087 0.571 2.016
H 0.542 0.017 -4.113
H -1.684 0.583 -0.248
H 1.306 0.220 0.341

Rotational constants (GHz): 4.832, 0.346, 0.333

**C=CC/C=C/C=N\CCl, C7H10ClN**

19
C=CC/C=C/C=N\CCl C7H10ClN
H -1.640 0.639 3.838
Cl -2.675 -0.451 2.054
C -1.276 0.339 2.864
N -0.163 -0.561 3.027
H -0.527 0.199 0.365
H 1.375 -1.514 2.153
H 1.917 0.144 -2.078
C 1.158 -0.834 -0.354
H 1.989 -1.476 -0.079
H 0.637 2.080 -2.741
C 1.055 -0.471 -1.805
C -0.211 0.237 -2.173
C 0.317 -0.432 0.608
H -1.202 1.959 -2.873
C -0.262 1.491 -2.619
H -1.131 -0.323 -2.053
H 1.147 -1.391 -2.390
H -1.032 1.218 2.268
C 0.524 -0.856 1.988

Rotational constants (GHz): 2.038, 0.675, 0.554

**C=CC/C=C\C=N/CCl, C7H10ClN**

19
C=CC/C=C\C=N/CCl C7H10ClN
H 1.082 -1.225 1.317
H 1.462 -3.409 -0.006
H -2.311 3.491 1.458
C 0.148 0.892 -0.126
H -0.260 -1.651 -1.831
H 1.723 0.232 -1.313
H 0.014 1.760 -0.756
C 0.188 -2.545 -1.417
C 1.125 0.023 -0.433
C 1.041 -2.490 -0.396
H -0.732 3.281 0.661
H 2.568 -1.262 0.415
H -0.087 -3.491 -1.859
N -1.652 1.530 1.433
H -0.752 -0.256 1.492
Cl -2.545 2.808 -0.759
C -1.713 2.840 0.833
C 1.481 -1.230 0.302
C -0.779 0.705 0.987

Rotational constants (GHz): 2.881, 0.562, 0.523

**C=CC/C=C/C=N/CF, C7H10FN**

19
C=CC/C=C/C=N/CF C7H10FN
C -3.649 1.503 0.749
H -0.260 0.476 1.246
H 1.672 -0.950 1.047
C 1.662 -0.821 -0.035
C 3.509 -2.227 -0.214
H 3.402 -3.234 -0.614
C -0.288 0.635 0.171
N 2.514 -1.394 -0.791
C 0.627 0.033 -0.597
H 4.492 -1.828 -0.463
H -1.283 1.617 -1.426
H 0.629 0.159 -1.673
H -4.600 1.035 0.958
C -2.741 0.915 -0.027
H -1.328 2.496 0.102
H -3.463 2.473 1.193
H -2.951 -0.059 -0.455
C -1.395 1.502 -0.346
F 3.450 -2.329 1.172

Rotational constants (GHz): 5.951, 0.462, 0.443